Calculated isomers of C9H14O (isolated molecules, 298.15 K, ±0.8 kJ/mol)

isomer                     ΔH relative to the lowest isomer listed (kJ/mol)
C=C[C@H]1CC[C@H](C=O)CC1   0
C=C[C@H]1CC[C@@H](C=O)CC1  1